## Calculated geometry (gas phase, Å, at the energy minimum)

### C[C@](O)(C#N)[Si](C)(C)C, C6H13NOSi

Rotational constants (GHz): 1.632, 1.143, 1.030

22
C[C@](O)(C#N)[Si](C)(C)C C6H13NOSi
C -0.751 -1.995 -0.596
C -0.673 -0.915 0.479
O -0.050 -1.413 1.665
C -2.027 -0.430 0.785
N -3.087 -0.017 1.005
Si 0.398 0.595 -0.051
C 0.397 1.791 1.371
C 2.107 -0.051 -0.405
C -0.389 1.332 -1.570
H -1.335 -2.845 -0.240
H -1.227 -1.615 -1.499
H 0.252 -2.340 -0.838
H -0.555 -2.166 1.985
H -0.616 2.124 1.600
H 0.809 1.321 2.263
H 0.997 2.671 1.139
H 2.780 0.777 -0.634
H 2.505 -0.581 0.461
H 2.118 -0.730 -1.258
H -0.380 0.639 -2.411
H -1.423 1.618 -1.374
H 0.150 2.230 -1.877

### C[C@](O)(C#N)c1ccccc1, C9H9NO

Rotational constants (GHz): 2.066, 0.841, 0.688

20
C[C@](O)(C#N)c1ccccc1 C9H9NO
C 1.169 1.343 1.591
C 1.031 1.091 0.094
O 2.329 0.751 -0.362
C 0.597 2.346 -0.567
N 0.266 3.326 -1.083
C 0.026 -0.020 -0.176
C 0.445 -1.343 -0.037
C -0.458 -2.384 -0.216
C -1.786 -2.112 -0.529
C -2.205 -0.794 -0.666
C -1.303 0.250 -0.492
H 1.897 2.132 1.767
H 1.507 0.424 2.063
H 0.209 1.631 2.013
H 2.277 0.541 -1.299
H 1.478 -1.552 0.206
H -0.124 -3.406 -0.111
H -2.487 -2.922 -0.668
H -3.234 -0.575 -0.914
H -1.634 1.272 -0.613

### C[C@](O)(F)C#N, C3H4FNO

Rotational constants (GHz): 5.188, 2.899, 2.849

10
C[C@](O)(F)C#N C3H4FNO
C -0.617 -0.603 0.837
C 0.207 -0.092 -0.314
O -0.610 0.085 -1.405
F 1.188 -1.016 -0.615
C 0.926 1.167 0.024
N 1.451 2.163 0.282
H 0.027 -0.806 1.687
H -1.107 -1.517 0.515
H -1.363 0.137 1.110
H -0.104 0.483 -2.120

### CC[C@](C)(O)C#N, C5H9NO

Rotational constants (GHz): 2.935, 2.505, 1.871

16
CC[C@](C)(O)C#N C5H9NO
C -0.017 -0.777 -1.890
C 0.642 0.022 -0.778
C -0.151 0.030 0.526
C 0.558 0.845 1.600
O -0.291 -1.324 0.924
C -1.494 0.616 0.288
N -2.540 1.083 0.126
H -1.001 -0.376 -2.128
H -0.133 -1.818 -1.599
H 0.590 -0.737 -2.792
H 1.622 -0.392 -0.537
H 0.790 1.059 -1.085
H -0.012 0.834 2.529
H 1.537 0.407 1.779
H 0.676 1.880 1.284
H -0.776 -1.352 1.753